**Computed isomers (gas phase, 298.15 K)**

C16H19N3O2S2 (±0.3 kcal/mol):

| isomer | enthalpy above the lowest of these (kcal/mol) |
| --- | --- |
| CO[C@@H]1c2[nH]ncc2S[C@@H]2[C@H]1CC[C@H]2C(=O)N(C)c1cccs1 | 0.0 |
| CO[C@@H]1c2[nH]ncc2S[C@@H]2[C@@H]1CC[C@@H]2C(=O)N(C)c1cccs1 | 1.2 |
| CO[C@@H]1c2[nH]ncc2S[C@@H]2[C@H]1CC[C@@H]2C(=O)N(C)c1cccs1 | 2.3 |
| CO[C@@H]1c2[nH]ncc2S[C@H]2[C@@H]1CC[C@H]2C(=O)N(C)c1cccs1 | 3.3 |

C11H15NO (±0.6 kcal/mol):

| isomer | enthalpy above the lowest of these (kcal/mol) |
| --- | --- |
| CCc1ccc(CN)c(C(C)=O)c1 | 0.0 |
| CCOc1ccnc2c1CCCC2 | 0.8 |
| O[C@@H](c1ccccc1)[C@H]1CCNC1 | 7.7 |

C7H14BNO2 (±0.5 kcal/mol):

| isomer | enthalpy above the lowest of these (kcal/mol) |
| --- | --- |
| OB(O)N1C[C@H]2CCC[C@H]2C1 | 0.0 |
| CC(C)(C)[C@@H](C#N)CB(O)O | 14.7 |
| NC[C@@H]1C=CCC[C@@H]1B(O)O | 25.7 |
| CN(C)C1=CCC[C@@H]1B(O)O | 33.4 |
| OB(O)[C@@H]1NCC[C@H]2CC[C@H]21 | 38.4 |
| C=C[C@@H](CC)N/C=C\B(O)O | 40.1 |
| C=CCCN(C)/C=C/B(O)O | 47.3 |
| C/N=C(\CC1CCC1)B(O)O | 48.5 |
| C=C[C@@H](N/C=C\CC)B(O)O | 49.2 |
| CN(/C=C/B(O)O)CC1CC1 | 53.1 |
| C=CC/C=C/N(C)CB(O)O | 54.3 |
| CN(C)/C=C(\B(O)O)C1CC1 | 56.1 |

C9H9BF3NO3 (±0.7 kcal/mol):

| isomer | enthalpy above the lowest of these (kcal/mol) |
| --- | --- |
| CC(=O)N(c1ccc(B(O)O)cc1)C(F)(F)F | 0.0 |
| O/N=C(\Cc1ccc(C(F)(F)F)cc1)B(O)O | 35.4 |

C13H15N5OS (±0.9 kcal/mol):

| isomer | enthalpy above the lowest of these (kcal/mol) |
| --- | --- |
| C=Cc1c(C(=O)Nc2cccnc2N)[nH]c(N)c1SC | 0.0 |
| CNc1cnc(Sc2ccncn2)cc1CNC(C)=O | 5.2 |
| CSc1ncncc1CC/C=C/c1nc(C=O)n(C)n1 | 29.8 |
| CN(C)c1ccnc(NC(=O)C/C=C/c2cnns2)c1 | 34.5 |

C10H10ClNO3 (±0.7 kcal/mol):

| isomer | enthalpy above the lowest of these (kcal/mol) |
| --- | --- |
| CC(=O)NCOC(=O)c1cccc(Cl)c1 | 0.0 |
| CC(=O)OCNC(=O)c1cccc(Cl)c1 | 0.5 |
| CC(=O)Nc1cccc(C(=O)OCCl)c1 | 3.6 |
| CC(=O)OCC(=O)Nc1cccc(Cl)c1 | 4.1 |
| COC(=O)c1cccc(NC(=O)CCl)c1 | 4.5 |
| COC(=O)CC(=O)Nc1cccc(Cl)c1 | 4.6 |
| COC(=O)c1cccc(C(=O)NCCl)c1 | 4.7 |
| CC(=O)Oc1cccc(C(=O)NCCl)c1 | 4.9 |
| CC(=O)Oc1cccc(NC(=O)CCl)c1 | 5.2 |
| COC(=O)c1c(Cl)cccc1NC(C)=O | 5.8 |
| COC(=O)CNC(=O)c1cccc(Cl)c1 | 6.3 |
| CNc1c(Cl)cc(C(=O)OC)cc1C=O | 21.3 |